## Bond dissociation enthalpy by substituent (calculated, isolated molecules, 298.15 K, ±2 kJ/mol)

substituent	molecule	product	bond dissociation enthalpy (kJ/mol)
carboxymethyl	O=C(O)CCc1cccc(C2CC2)c1	O=C(O)CCc1[c]ccc(C2CC2)c1 + [H]	469
chloromethyl	ClCCc1cccc(C2CC2)c1	ClCCc1[c]ccc(C2CC2)c1 + [H]	471
ethyl	CCCc1cccc(C2CC2)c1	CCCc1[c]ccc(C2CC2)c1 + [H]	472
methyl	CCc1cccc(C2CC2)c1	CCc1[c]ccc(C2CC2)c1 + [H]	472
allyl	C=CCCc1cccc(C2CC2)c1	C=CCCc1[c]ccc(C2CC2)c1 + [H]	472
H	Cc1cccc(C2CC2)c1	Cc1[c]ccc(C2CC2)c1 + [H]	473
4-methylphenyl	Cc1ccc(Cc2cccc(C3CC3)c2)cc1	Cc1ccc(Cc2[c]ccc(C3CC3)c2)cc1 + [H]	473
hydroxymethyl	OCCc1cccc(C2CC2)c1	OCCc1[c]ccc(C2CC2)c1 + [H]	473
difluoromethyl	FC(F)Cc1cccc(C2CC2)c1	FC(F)Cc1[c]ccc(C2CC2)c1 + [H]	473
fluoromethyl	FCCc1cccc(C2CC2)c1	FCCc1[c]ccc(C2CC2)c1 + [H]	473

substituent	molecule	product	bond dissociation enthalpy (kJ/mol)
methyl	CC(Cl)CCC(F)(F)F	CC(Cl)[CH]CC(F)(F)F + [H]	416
H	FC(F)(F)CCCCl	FC(F)(F)C[CH]CCl + [H]	416
allyl	C=CCC(Cl)CCC(F)(F)F	C=CCC(Cl)[CH]CC(F)(F)F + [H]	416
dihydroxyboryl	OB(O)C(Cl)CCC(F)(F)F	OB(O)C(Cl)[CH]CC(F)(F)F + [H]	416
carboxymethyl	O=C(O)CC(Cl)CCC(F)(F)F	O=C(O)CC(Cl)[CH]CC(F)(F)F + [H]	418
fluoromethyl	FCC(Cl)CCC(F)(F)F	FCC(Cl)[CH]CC(F)(F)F + [H]	418

substituent	molecule	product	bond dissociation enthalpy (kJ/mol)
amino	NCc1ccc(N)[nH]1	NCc1[c]cc(N)[nH]1 + [H]	497
isopropyl	CC(C)c1ccc(CN)[nH]1	CC(C)c1c[c]c(CN)[nH]1 + [H]	498
aminomethyl	NCc1ccc(CN)[nH]1	NCc1[c]cc(CN)[nH]1 + [H]	498
tert-butyl	CC(C)(C)c1ccc(CN)[nH]1	CC(C)(C)c1c[c]c(CN)[nH]1 + [H]	498
ethyl	CCc1ccc(CN)[nH]1	CCc1c[c]c(CN)[nH]1 + [H]	498
methyl	Cc1ccc(CN)[nH]1	Cc1c[c]c(CN)[nH]1 + [H]	498
H	NCc1ccc[nH]1	NCc1[c]cc[nH]1 + [H]	499
bromo	NCc1ccc(Br)[nH]1	NCc1[c]cc(Br)[nH]1 + [H]	499
chloro	NCc1ccc(Cl)[nH]1	NCc1[c]cc(Cl)[nH]1 + [H]	499
carboxy	NCc1ccc(C(=O)O)[nH]1	NCc1[c]cc(C(=O)O)[nH]1 + [H]	500
methylsulfonyl	CS(=O)(=O)c1ccc(CN)[nH]1	CS(=O)(=O)c1c[c]c(CN)[nH]1 + [H]	500
nitro	NCc1ccc([N+](=O)[O-])[nH]1	NCc1[c]cc([N+](=O)[O-])[nH]1 + [H]	501
trifluoromethyl	NCc1ccc(C(F)(F)F)[nH]1	NCc1[c]cc(C(F)(F)F)[nH]1 + [H]	502
cyano	N#Cc1ccc(CN)[nH]1	N#Cc1c[c]c(CN)[nH]1 + [H]	502